# Conformers, calculated (isolated molecules, atoms numbered as in the SMILES, hydrogens last, from a machine-learned potential, ±0.4 kJ/mol)

## CS(=O)(=O)[C@H]1CCC[C@@H](Cl)N1

conformer,shape,relative energy (kJ/mol)
1,C1-S2-C5-C6 -45°; S2 on C5 axial; Cl10 on C9 axial,0.00
2,C1-S2-C5-C6 173°; S2 on C5 equatorial; Cl10 on C9 equatorial,4.46
3,C1-S2-C5-C6 81°; S2 on C5 axial; Cl10 on C9 axial,6.24
4,C1-S2-C5-C6 -57°,15.29
5,C1-S2-C5-C6 165°; hydrogen bond N11-H···O4 2.30 Å,18.96

## CS(=O)(=O)[C@H]1CCC[C@@H](N)N1

conformer,shape,relative energy (kJ/mol)
1,C1-S2-C5-C6 -59°; C8-C9-N10-H23 69°; S2 on C5 equatorial; N10 on C9 equatorial,0.00
2,C1-S2-C5-C6 173°; C8-C9-N10-H23 55°; S2 on C5 equatorial; N10 on C9 equatorial,2.20
3,C1-S2-C5-C6 75°; C8-C9-N10-H23 69°; S2 on C5 equatorial; N10 on C9 equatorial,11.69
4,C1-S2-C5-C6 -59°; C8-C9-N10-H23 -55°; S2 on C5 equatorial; N10 on C9 equatorial,12.02
5,C1-S2-C5-C6 173°; C8-C9-N10-H23 49°; S2 on C5 equatorial; N10 on C9 equatorial,16.75

## CS(=O)(=O)[C@H]1CCC[C@H](O)N1

conformer,shape,relative energy (kJ/mol)
1,C1-S2-C5-C6 -58°; C8-C9-O10-H23 174°; S2 on C5 equatorial; O10 on C9 axial,0.00
2,C1-S2-C5-C6 170°; C8-C9-O10-H23 -176°; S2 on C5 equatorial; O10 on C9 axial,3.16
3,C1-S2-C5-C6 75°; C8-C9-O10-H23 171°; S2 on C5 equatorial; O10 on C9 axial,10.37
4,C1-S2-C5-C6 172°; C8-C9-O10-H23 174°; S2 on C5 axial; O10 on C9 equatorial,11.15
5,C1-S2-C5-C6 171°; C8-C9-O10-H23 46°; S2 on C5 equatorial; O10 on C9 axial,14.36